# Bonds broken and formed, computed (isolated molecules, 298.15 K, bond dissociation enthalpies in kJ/mol, machine-learned potential, ±2 kJ/mol)

CC(=O)NC(C)CCS + N → NCCS + CCNC(C)=O: ΔH 45.9 kJ/mol
  broken: C-C in CC(=O)NC(C)CCS 344.5, N-H in N 448.6
  formed: C-N in NCCS 358.2, C-H in CCNC(C)=O 389.0